Isomers, computed (isolated molecules, 298.15 K):

C13H24N4O6 (±4 kJ/mol):

isomer: relative enthalpy (kJ/mol)
- NC[C@@]1(NO)OC[C@@H](CN(C(=O)O)C2CCNCC2)[C@H]1C(=O)O: 0.0
- COC(=O)NC(=O)C[C@@]1(NO)CCCCC[C@H](N(N)C(=O)O)C1: 20.5

C11H11FO2 (±1 kJ/mol):

- O=C1O[C@@H](F)C[C@@H]1Cc1ccccc1: 0.0
- O=C1O[C@@H](F)C[C@H]1Cc1ccccc1: 3.7

C5H9NO2 (±1.5 kJ/mol):

- C[C@@H](CC=O)C(N)=O: 0.0
- O=C1CC[C@@H](CO)N1: 5.7
- O=C(O)[C@@H]1CCNC1: 13.8
- C=CN(C)CC(=O)O: 83.6
- CO[C@@H](O)CCC#N: 94.4
- COC[C@@H](C#N)CO: 138.6
- COCCC(=N)C=O: 163.6
- CC/C(=N\O)C(C)=O: 181.9
- CC(=O)C[N@@]1C[C@H]1O: 184.0
- COC[C@@H]1CN1C=O: 218.6
- N[C@@H](O)/C=C/[C@@H]1CO1: 225.7
- CC(=O)C[C@@H]1C[N@@]1O: 292.6

C8H13N3O2 (±2 kJ/mol):

- N#C[C@@]1(C(=O)O)CNCC[C@@H](N)C1: 0.0
- CC[C@@](C)(CC(=O)O)n1ccnn1: 17.8
- CC(C)(C)COC(=O)c1cnn[nH]1: 41.3
- C1CCC(COc2nnno2)CC1: 192.8
- C#C[C@@H]1CCN[C@H](C(N)=O)[C@H]1NO: 250.7